# Calculated heats of reaction (gas phase, 298.15 K, ±0.5 kcal/mol)

reaction	type	reaction enthalpy (kcal/mol)	ΔG (kcal/mol)
CSC(C)CCN + C (methane) ⇌ CCC(C)SC + CN (methylamine)	exchange of groups with methane	5.0	2.8